Computed geometry and vibrations of O=C1N[C@@H]([SiH3])[C@H]1c1ccccc1, C9H11NOSi (gas phase, Å, at the energy minimum)

Harmonic vibrations (cm^-1): 30, 50, 74, 132, 163, 194, 240, 284, 319, 362, 408, 480, 508, 537, 559, 627, 666, 705, 710, 727, 753, 799, 862, 878, 928, 930, 942, 954, 965, 987, 992, 1009, 1016, 1024, 1054, 1102, 1136, 1174, 1189, 1205, 1218, 1260, 1296, 1319, 1340, 1367, 1372, 1485, 1535, 1630, 1654, 1843, 2240, 2260, 2276, 3037, 3082, 3166, 3184, 3193, 3202, 3209, 3619
Zero-point energy: 4.802 eV
Entropy at 298.15 K (vibrations below 60 cm^-1 counted as 60): 444.2 J/(mol K)
Rotational constants (GHz): 1.244, 0.665, 0.513

23
C9H11NOSi
C 0.551 0.577 0.152
Si -1.556 -1.414 -1.198
H -1.856 -1.312 0.241
H -0.317 1.385 3.328
H 0.090 1.766 -1.577
H 0.559 -1.518 -2.528
H -2.127 -2.670 -1.728
O 2.502 -1.949 0.979
H -1.100 3.511 -0.304
C 1.219 -0.491 -0.663
C 0.310 -1.493 -1.464
C -0.675 2.663 0.214
H 0.835 -3.562 -0.668
H -2.130 -0.275 -1.938
H 1.992 -0.066 -1.304
C 1.742 -1.742 0.070
H -1.312 3.323 2.156
C -0.004 1.680 -0.501
C 0.436 0.482 1.537
H 0.884 -0.355 2.055
N 0.984 -2.568 -0.710
C -0.794 2.558 1.597
C -0.235 1.469 2.254